**Enthalpies of isomers (computed, isolated molecules, 298.15 K, from a machine-learned potential, ±0.2 kcal/mol)**

C6H9FO3:

isomer                       relative enthalpy (kcal/mol)
O=C(C[C@@H]1CO1)C[C@@H](O)F  0.0
O=C(C[C@@H]1CO1)C[C@H](O)F   0.0

C10H22Si:

isomer                       relative enthalpy (kcal/mol)
C/C(=C\[Si](C)(C)C)C(C)(C)C  0.0
C/C(=C/[Si](C)(C)C)C(C)(C)C  4.4

C8H7F2NO:

isomer                    relative enthalpy (kcal/mol)
C=C/C=C(/CC#N)C(=O)C(F)F  2.9
C=C/C=C(\CC#N)C(=O)C(F)F  0.0